Bond strengths of O=[N+]([O-])c1ocnc1Cc1snnc1S (calculated, gas phase, 298.15 K, some bonds left out, from a machine-learned potential, ±0.03 eV)

bond  radicals formed                        bond dissociation enthalpy (eV)
C-H   O=[N+]([O-])c1o[c]nc1Cc1snnc1S + [H]   5.229
C-C   O=[N+]([O-])c1[c]nco1 + [CH2]c1snnc1S  4.296
C-C   [CH2]c1ncoc1[N+](=O)[O-] + Sc1[c]snn1  4.210
C-S   O=[N+]([O-])c1ocnc1Cc1[c]nns1 + [SH]   4.002
S-H   O=[N+]([O-])c1ocnc1Cc1snnc1[S] + [H]   3.527
C-H   O=[N+]([O-])c1ocnc1[CH]c1snnc1S + [H]  3.319